Computed reaction enthalpies from bond strengths (isolated molecules, 298.15 K, bond dissociation enthalpies in kcal/mol, ±0.5 kcal/mol)

CC(O)CC(F)F + BrBr → CBr + OC(Br)CC(F)F; broken C-C in CC(O)CC(F)F 86.9, Br-Br in BrBr 46.0; formed C-Br in CBr 70.2, C-Br in OC(Br)CC(F)F 67.7; ΔH 132.9 - 137.9 = -5.0 kcal/mol

CC(O)CC(N)=O + BrBr → CC(O)Br + NC(=O)CBr; broken C-C in CC(O)CC(N)=O 86.4, Br-Br in BrBr 46.0; formed C-Br in CC(O)Br 69.8, C-Br in NC(=O)CBr 66.2; ΔH 132.4 - 136.0 = -3.6 kcal/mol

CC(O)CCCO + N → NO + CCCCCO; broken O-C in CC(O)CCCO 97.2, N-H in N 107.2; formed O-N in NO 63.6, C-H in CCCCCO 98.5; ΔH 204.4 - 162.1 = 42.3 kcal/mol

CC(O)CCc1ccccc1 + BrBr → CC(O)C(Br)Cc1ccccc1 + Br; broken C-H in CC(O)CCc1ccccc1 100.2, Br-Br in BrBr 46.0; formed C-Br in CC(O)C(Br)Cc1ccccc1 72.3, H-Br in Br 87.2; ΔH 146.2 - 159.5 = -13.3 kcal/mol

CC(O)CN + BrBr → NBr + CC(O)CBr; broken N-C in CC(O)CN 89.0, Br-Br in BrBr 46.0; formed N-Br in NBr 52.1, C-Br in CC(O)CBr 73.0; ΔH 135.0 - 125.1 = 9.9 kcal/mol